Electron affinities of radicals, computed (isolated molecules, 298.15 K, machine-learned potential, ±0.03 eV)

radical                                    anion                                       electron affinity (eV)
O=C(Oc1cnn([CH]C(=O)c2cc[nH]n2)n1)c1cnsc1  O=C(Oc1cnn([CH-]C(=O)c2cc[nH]n2)n1)c1cnsc1  2.375
O=C(Oc1ccnnn1)[C]1Cc2cncnc21               O=C(Oc1ccnnn1)[C-]1Cc2cncnc21               3.360
O=C(Oc1cnc2c(c1)N=C[N]2)c1ncns1            O=C(Oc1cnc2[n-]cnc2c1)c1ncns1               3.847
O=C(Oc1ccncn1)C1=CC=N[N]1                  O=C(Oc1ccncn1)c1ccn[n-]1                    3.970
O=C(Oc1cnc2c(n1)N=C[N]2)c1cnc2ncoc2n1      O=C(Oc1cnc2[n-]cnc2n1)c1cnc2ncoc2n1         4.000
O=C(Cn1ncc(OC(=O)c2cnsc2)n1)C1=N[N]C=C1    O=C(Oc1cnn(CC(=O)c2cc[n-]n2)n1)c1cnsc1      4.056